Computed conformers (isolated molecules, atoms numbered as in the SMILES, hydrogens last, ±0.1 kcal/mol):

FC(F)c1cccnc1CCl

conformer	shape	relative energy (kcal/mol)
1	F1-C2-C4-C5 6°; N8-C9-C10-Cl11 -104°	0.00
2	F1-C2-C4-C5 3°; N8-C9-C10-Cl11 83°	2.27

C=CCSCc1ccc([N+](=O)[O-])cc1

conformer	shape	relative energy (kcal/mol)
1	C1-C2-C3-S4 121°; C2-C3-S4-C5 -65°; C3-S4-C5-C6 -63°; S4-C5-C6-C7 121°; C8-C9-N10-O11 -2°	0.00
2	C1-C2-C3-S4 -11°; C2-C3-S4-C5 -68°; C3-S4-C5-C6 -57°; S4-C5-C6-C7 108°; C8-C9-N10-O11 -1°	1.40
3	C1-C2-C3-S4 113°; C2-C3-S4-C5 -66°; C3-S4-C5-C6 -178°; S4-C5-C6-C7 88°; C8-C9-N10-O11 1°	1.61
4	C1-C2-C3-S4 129°; C2-C3-S4-C5 -84°; C3-S4-C5-C6 59°; S4-C5-C6-C7 -120°; C8-C9-N10-O11 2°	2.06
5	C1-C2-C3-S4 113°; C2-C3-S4-C5 171°; C3-S4-C5-C6 62°; S4-C5-C6-C7 68°; C8-C9-N10-O11 -180°	2.20